Distorted molecules, computed positions (Å) and forces (kJ/mol/Å, ±0.9). Atoms in the order of the SMILES, hydrogens last

CC[C@@H](Cl)CCN

Energy above the relaxed shape: 536.9 kJ/mol

{"atoms": ["C", "C", "C", "Cl", "C", "C", "N", "H", "H", "H", "H", "H", "H", "H", "H", "H", "H", "H", "H"],
 "positions": [[0.922, 0.986, 2.162], [0.969, 1.429, 0.736], [0.581, 0.096, -0.296], [2.173, -1.026, -0.307], [-0.654, -0.262, -0.106], [-1.086, -1.26, -1.103], [-1.299, -0.555, -2.405], [1.28, 1.713, 2.699], [1.702, 0.122, 2.261], [0.014, 0.695, 2.437], [2.076, 1.66, 0.304], [0.383, 2.035, 0.419], [0.801, 0.262, -1.439], [-1.312, 0.44, 0.241], [-0.473, -0.912, 0.998], [-1.93, -2.003, -0.838], [-0.369, -2.166, -1.265], [-1.482, -1.516, -3.037], [-2.247, -0.191, -2.292]],
 "forces": [[369.0, -358.8, -386.1], [912.4, -947.1, -86.6], [1031.3, 630.8, -315.3], [-138.1, -15.3, 87.1], [-417.5, -833.3, 520.7], [-103.0, -360.7, -107.8], [-112.3, -424.5, -128.0], [159.8, 386.0, 330.4], [-154.6, 122.8, -3.6], [-353.3, -117.0, 130.4], [-246.3, -14.7, 146.9], [-692.5, 758.5, -313.0], [-64.6, 83.4, 212.7], [-167.5, 197.2, 16.0], [-106.5, 117.2, -231.8], [26.6, 187.0, 11.7], [-5.3, 222.9, 28.8], [47.5, 350.5, 131.0], [15.2, 14.8, -43.6]]}

N#Cc1ccc([C@H]2CC[C@@H]([N+](=O)[O-])CC2)cc1

Energy above the relaxed shape: 15.0 kJ/mol

{"atoms": ["N", "C", "C", "C", "C", "C", "C", "C", "C", "C", "N", "O", "O", "C", "C", "C", "C", "H", "H", "H", "H", "H", "H", "H", "H", "H", "H", "H", "H", "H", "H"],
 "positions": [[-4.313, 3.909, -3.041], [-3.611, 3.226, -2.422], [-2.747, 2.378, -1.654], [-3.075, 2.058, -0.337], [-2.232, 1.237, 0.399], [-1.059, 0.725, -0.155], [-0.15, -0.165, 0.653], [-0.033, -1.559, 0.029], [0.869, -2.466, 0.859], [2.236, -1.869, 1.178], [3.135, -1.951, -0.026], [4.158, -2.609, 0.085], [2.797, -1.356, -1.041], [2.145, -0.428, 1.668], [1.236, 0.461, 0.828], [-0.744, 1.055, -1.477], [-1.576, 1.873, -2.224], [-3.909, 2.42, 0.065], [-2.488, 0.991, 1.421], [-0.597, -0.278, 1.647], [0.359, -1.472, -0.983], [-1.023, -2.012, -0.044], [0.994, -3.437, 0.379], [0.395, -2.653, 1.827], [2.754, -2.483, 1.909], [3.146, -0.003, 1.745], [1.749, -0.485, 2.686], [1.14, 1.434, 1.313], [1.684, 0.631, -0.15], [0.16, 0.669, -1.928], [-1.326, 2.126, -3.244]],
 "forces": [[-1.0, 1.6, -1.5], [-0.1, -1.2, 1.6], [8.2, -4.6, -0.6], [303.5, -130.5, -149.4], [9.8, -3.5, -5.8], [-0.9, 0.2, 2.3], [-1.2, 0.0, -4.0], [-1.2, -1.4, 1.9], [-1.9, 0.9, 0.3], [3.0, -2.5, 0.8], [1.0, 1.0, -0.9], [-0.9, 0.2, 0.2], [-0.1, -0.8, 1.0], [-1.5, -0.4, 3.0], [0.9, 1.8, 1.5], [-1.8, 0.5, 1.1], [-0.5, 0.8, -0.4], [-316.6, 136.9, 153.2], [-1.1, 0.1, 0.9], [-0.5, -0.4, 2.1], [0.4, 0.4, -1.1], [1.0, 0.9, -0.2], [0.4, -0.2, -0.4], [-0.1, -0.2, 0.3], [-1.2, 1.3, -1.7], [0.8, 0.6, -0.5], [0.5, -0.1, -1.9], [-0.1, -0.8, -0.5], [0.1, -0.1, -0.6], [0.6, -0.3, -0.3], [0.2, -0.2, -0.6]]}